Conformers (calculated, gas phase, atoms numbered as in the SMILES, hydrogens last, machine-learned potential, ±0.1 kcal/mol)

**COC(=O)C[SiH2]c1ccc(N)cc1**

{"conformer": "1", "shape": "C1-O2-C3-O4 3°; O2-C3-C5-Si6 103°; C3-C5-Si6-C7 -41°; C5-Si6-C7-C8 -99°; C9-C10-N11-H23 -157°", "relative_energy_kcal_per_mol": 0.00}
{"conformer": "2", "shape": "C1-O2-C3-O4 -3°; O2-C3-C5-Si6 -102°; C3-C5-Si6-C7 41°; C5-Si6-C7-C8 95°; C9-C10-N11-H23 -158°", "relative_energy_kcal_per_mol": 0.11}
{"conformer": "3", "shape": "C1-O2-C3-O4 -1°; O2-C3-C5-Si6 -70°; C3-C5-Si6-C7 -44°; C5-Si6-C7-C8 152°; C9-C10-N11-H23 26°", "relative_energy_kcal_per_mol": 0.70}
{"conformer": "4", "shape": "C1-O2-C3-O4 -1°; O2-C3-C5-Si6 -71°; C3-C5-Si6-C7 -48°; C5-Si6-C7-C8 159°; C9-C10-N11-H23 158°", "relative_energy_kcal_per_mol": 0.75}
{"conformer": "5", "shape": "C1-O2-C3-O4 1°; O2-C3-C5-Si6 92°; C3-C5-Si6-C7 -179°; C5-Si6-C7-C8 -101°; C9-C10-N11-H23 157°", "relative_energy_kcal_per_mol": 1.08}

**O/N=C\[C@H]1Cc2cccc([C@H](O)COc3ccccc3)c2C1**

{"conformer": "1", "shape": "H23-O1-N2-C3 178°; N2-C3-C4-C5 80°; C9-C10-C11-O12 23°; C10-C11-O12-H32 -170°; C10-C11-C13-O14 -180°", "relative_energy_kcal_per_mol": 0.00}
{"conformer": "2", "shape": "H23-O1-N2-C3 179°; N2-C3-C4-C5 106°; C9-C10-C11-O12 27°; C10-C11-O12-H32 -169°; C10-C11-C13-O14 -180°", "relative_energy_kcal_per_mol": 0.09}
{"conformer": "3", "shape": "H23-O1-N2-C3 178°; N2-C3-C4-C5 82°; C9-C10-C11-O12 -132°; C10-C11-O12-H32 -171°; C10-C11-C13-O14 179°", "relative_energy_kcal_per_mol": 0.58}
{"conformer": "4", "shape": "H23-O1-N2-C3 179°; N2-C3-C4-C5 108°; C9-C10-C11-O12 -132°; C10-C11-O12-H32 -171°; C10-C11-C13-O14 180°", "relative_energy_kcal_per_mol": 0.76}
{"conformer": "5", "shape": "H23-O1-N2-C3 179°; N2-C3-C4-C5 82°; C9-C10-C11-O12 29°; C10-C11-O12-H32 -163°; C10-C11-C13-O14 173°", "relative_energy_kcal_per_mol": 1.18}

**O/N=C\[C@H]1Cc2cccc([C@@H](O)COc3ccccc3)c2C1**

{"conformer": "1", "shape": "H23-O1-N2-C3 178°; N2-C3-C4-C5 96°; C9-C10-C11-O12 140°; C10-C11-O12-H32 170°; C10-C11-C13-O14 -179°", "relative_energy_kcal_per_mol": 0.00}
{"conformer": "2", "shape": "H23-O1-N2-C3 178°; N2-C3-C4-C5 79°; C9-C10-C11-O12 130°; C10-C11-O12-H32 171°; C10-C11-C13-O14 -179°", "relative_energy_kcal_per_mol": 0.07}
{"conformer": "3", "shape": "H23-O1-N2-C3 -178°; N2-C3-C4-C5 160°; C9-C10-C11-O12 -33°; C10-C11-O12-H32 -51°; C10-C11-C13-O14 66°", "relative_energy_kcal_per_mol": 0.84}
{"conformer": "4", "shape": "H23-O1-N2-C3 -179°; N2-C3-C4-C5 159°; C9-C10-C11-O12 -35°; C10-C11-O12-H32 -52°; C10-C11-C13-O14 64°", "relative_energy_kcal_per_mol": 0.85}
{"conformer": "5", "shape": "H23-O1-N2-C3 178°; N2-C3-C4-C5 80°; C9-C10-C11-O12 -23°; C10-C11-O12-H32 164°; C10-C11-C13-O14 -180°", "relative_energy_kcal_per_mol": 1.38}

**O=C[C@H](CF)CCCO**

{"conformer": "1", "shape": "O1-C2-C3-C4 144°; C2-C3-C4-F5 63°; C2-C3-C6-C7 81°; C3-C6-C7-C8 -64°; C6-C7-C8-O9 -61°; hydrogen bond O9-H···O1 1.98 Å", "relative_energy_kcal_per_mol": 0.00}
{"conformer": "2", "shape": "O1-C2-C3-C4 4°; C2-C3-C4-F5 165°; C2-C3-C6-C7 -172°; C3-C6-C7-C8 56°; C6-C7-C8-O9 53°", "relative_energy_kcal_per_mol": 0.81}
{"conformer": "3", "shape": "O1-C2-C3-C4 -5°; C2-C3-C4-F5 179°; C2-C3-C6-C7 76°; C3-C6-C7-C8 -61°; C6-C7-C8-O9 -52°", "relative_energy_kcal_per_mol": 1.34}
{"conformer": "4", "shape": "O1-C2-C3-C4 -131°; C2-C3-C4-F5 -69°; C2-C3-C6-C7 176°; C3-C6-C7-C8 64°; C6-C7-C8-O9 -73°", "relative_energy_kcal_per_mol": 1.71}
{"conformer": "5", "shape": "O1-C2-C3-C4 -96°; C2-C3-C4-F5 180°; C2-C3-C6-C7 -67°; C3-C6-C7-C8 178°; C6-C7-C8-O9 -63°", "relative_energy_kcal_per_mol": 1.72}

**CS[C@H](N)C(=O)OCC#N**

{"conformer": "1", "shape": "C1-S2-C3-N4 -171°; S2-C3-N4-H15 -62°; S2-C3-C5-O6 -90°; C3-C5-O7-C8 -173°; C5-O7-C8-C9 74°", "relative_energy_kcal_per_mol": 0.00}
{"conformer": "2", "shape": "C1-S2-C3-N4 -154°; S2-C3-N4-H15 -77°; S2-C3-C5-O6 97°; C3-C5-O7-C8 176°; C5-O7-C8-C9 80°", "relative_energy_kcal_per_mol": 0.37}
{"conformer": "3", "shape": "C1-S2-C3-N4 -165°; S2-C3-N4-H15 -65°; S2-C3-C5-O6 -87°; C3-C5-O7-C8 -175°; C5-O7-C8-C9 -79°", "relative_energy_kcal_per_mol": 0.53}
{"conformer": "4", "shape": "C1-S2-C3-N4 51°; S2-C3-N4-H15 -89°; S2-C3-C5-O6 94°; C3-C5-O7-C8 176°; C5-O7-C8-C9 79°", "relative_energy_kcal_per_mol": 0.92}
{"conformer": "5", "shape": "C1-S2-C3-N4 -67°; S2-C3-N4-H15 172°; S2-C3-C5-O6 93°; C3-C5-O7-C8 177°; C5-O7-C8-C9 177°", "relative_energy_kcal_per_mol": 1.28}

**C=C/C=C(\C(=O)CC)c1ccc(OC)cc1**

{"conformer": "1", "shape": "C1-C2-C3-C4 -180°; C3-C4-C5-O6 -46°; C4-C5-C7-C8 -177°; C3-C4-C9-C10 -41°; C11-C12-O13-C14 179°", "relative_energy_kcal_per_mol": 0.00}
{"conformer": "2", "shape": "C1-C2-C3-C4 179°; C3-C4-C5-O6 53°; C4-C5-C7-C8 -174°; C3-C4-C9-C10 36°; C11-C12-O13-C14 -179°", "relative_energy_kcal_per_mol": 0.00}
{"conformer": "3", "shape": "C1-C2-C3-C4 180°; C3-C4-C5-O6 -37°; C4-C5-C7-C8 -170°; C3-C4-C9-C10 -47°; C11-C12-O13-C14 -1°", "relative_energy_kcal_per_mol": 0.07}
{"conformer": "4", "shape": "C1-C2-C3-C4 -180°; C3-C4-C5-O6 -43°; C4-C5-C7-C8 -61°; C3-C4-C9-C10 137°; C11-C12-O13-C14 180°", "relative_energy_kcal_per_mol": 0.35}
{"conformer": "5", "shape": "C1-C2-C3-C4 -179°; C3-C4-C5-O6 -102°; C4-C5-C7-C8 62°; C3-C4-C9-C10 -34°; C11-C12-O13-C14 -179°", "relative_energy_kcal_per_mol": 1.36}